Computed conformers (isolated molecules, atoms numbered as in the SMILES, hydrogens last, from a machine-learned potential, ±0.1 kcal/mol)

O=C(CS)O/N=C/OC(F)(F)F

conformer: shape, energy above the lowest (kcal/mol)
1: O1-C2-C3-S4 -101°; C2-C3-S4-H15 -78°; O1-C2-O5-N6 -179°; C2-O5-N6-C7 178°; N6-C7-O8-C9 0°, 0.00
2: O1-C2-C3-S4 -84°; C2-C3-S4-H15 60°; O1-C2-O5-N6 0°; C2-O5-N6-C7 171°; N6-C7-O8-C9 0°, 0.26
3: O1-C2-C3-S4 101°; C2-C3-S4-H15 77°; O1-C2-O5-N6 178°; C2-O5-N6-C7 -179°; N6-C7-O8-C9 180°, 0.55
4: O1-C2-C3-S4 33°; C2-C3-S4-H15 -43°; O1-C2-O5-N6 4°; C2-O5-N6-C7 -174°; N6-C7-O8-C9 -177°, 0.81
5: O1-C2-C3-S4 11°; C2-C3-S4-H15 -32°; O1-C2-O5-N6 178°; C2-O5-N6-C7 -179°; N6-C7-O8-C9 -1°, 0.85

O=C(CS)O/N=C/[SiH3]

1: O1-C2-C3-S4 -101°; C2-C3-S4-H11 66°; O1-C2-O5-N6 -177°; C2-O5-N6-C7 -175°, 0.00
2: O1-C2-C3-S4 -101°; C2-C3-S4-H11 -75°; O1-C2-O5-N6 -179°; C2-O5-N6-C7 178°, 0.09
3: O1-C2-C3-S4 -102°; C2-C3-S4-H11 -77°; O1-C2-O5-N6 -178°; C2-O5-N6-C7 180°, 0.09
4: O1-C2-C3-S4 -29°; C2-C3-S4-H11 38°; O1-C2-O5-N6 -5°; C2-O5-N6-C7 176°, 0.38

O=C(CS)O/N=C\c1ccc(C(F)(F)F)cc1

1: O1-C2-C3-S4 -101°; C2-C3-S4-H20 -75°; O1-C2-O5-N6 -177°; C2-O5-N6-C7 179°; N6-C7-C8-C9 -176°, 0.00
2: O1-C2-C3-S4 -101°; C2-C3-S4-H20 -75°; O1-C2-O5-N6 -179°; C2-O5-N6-C7 177°; N6-C7-C8-C9 -176°, 0.00
3: O1-C2-C3-S4 102°; C2-C3-S4-H20 -61°; O1-C2-O5-N6 4°; C2-O5-N6-C7 -167°; N6-C7-C8-C9 -158°, 0.52
4: O1-C2-C3-S4 101°; C2-C3-S4-H20 -60°; O1-C2-O5-N6 4°; C2-O5-N6-C7 -166°; N6-C7-C8-C9 -159°, 0.55
5: O1-C2-C3-S4 14°; C2-C3-S4-H20 -37°; O1-C2-O5-N6 179°; C2-O5-N6-C7 -179°; N6-C7-C8-C9 -180°, 0.64

O=C(CS)O/N=C/c1ccc([N+](=O)[O-])cc1

1: O1-C2-C3-S4 -48°; C2-C3-S4-H19 49°; O1-C2-O5-N6 -2°; C2-O5-N6-C7 176°; N6-C7-C8-C9 0°, 0.00
2: O1-C2-C3-S4 -101°; C2-C3-S4-H19 -72°; O1-C2-O5-N6 -178°; C2-O5-N6-C7 179°; N6-C7-C8-C9 -179°, 0.20
3: O1-C2-C3-S4 107°; C2-C3-S4-H19 69°; O1-C2-O5-N6 -1°; C2-O5-N6-C7 -176°; N6-C7-C8-C9 -179°, 0.27
4: O1-C2-C3-S4 10°; C2-C3-S4-H19 -29°; O1-C2-O5-N6 178°; C2-O5-N6-C7 -179°; N6-C7-C8-C9 0°, 0.83